**Reaction energies (calculated, isolated molecules, 298.15 K, ±0.7 kcal/mol)**

| reaction | heat of reaction (kcal/mol) |
| --- | --- |
| SCNc1cccc(Cc2ccccc2)c1 + ClCl (chlorine) ⇌ SCNc1cc(Cl)cc(Cc2ccccc2)c1 + Cl (hydrogen chloride) | -29.7 |
| SCNc1cccc(Cc2ccccc2)c1 + C (methane) ⇌ Cc1cccc(NCS)c1 + Cc1ccccc1 (toluene) | 3.8 |
| SCNc1cccc(Cc2ccccc2)c1 + O[N+](=O)[O-] (nitric acid) ⇌ O=[N+]([O-])c1ccc(Cc2ccccc2)cc1NCS + O (water) | -32.1 |
| SCNc1cccc(Cc2ccccc2)c1 + O[N+](=O)[O-] (nitric acid) ⇌ O=[N+]([O-])c1ccccc1Cc1cccc(NCS)c1 + O (water) | -26.7 |
| SCNc1cccc(Cl)c1 + O[N+](=O)[O-] (nitric acid) ⇌ O=[N+]([O-])c1cc(Cl)cc(NCS)c1 + O (water) | -29.3 |
| SCNc1cccc(Cl)c1 + ClCl (chlorine) ⇌ SCNc1cccc(Cl)c1Cl + Cl (hydrogen chloride) | -27.9 |
| SCNc1cccc(Cl)c1 + ClCl (chlorine) ⇌ SC(Cl)Nc1cccc(Cl)c1 + Cl (hydrogen chloride) | -29.0 |
| SCNc1cccc(Cl)c1 + ClCl (chlorine) ⇌ SCNc1cc(Cl)ccc1Cl + Cl (hydrogen chloride) | -29.7 |
| SCNc1ccccc1 + ClCl (chlorine) ⇌ SCNc1ccccc1Cl + Cl (hydrogen chloride) | -30.3 |
| SCNc1ccccc1 + O[N+](=O)[O-] (nitric acid) ⇌ O=[N+]([O-])c1ccc(NCS)cc1 + O (water) | -32.0 |
| SCNc1ccccc1 + ClCl (chlorine) ⇌ SC(Cl)Nc1ccccc1 + Cl (hydrogen chloride) | -29.4 |
| SCNc1ccccc1 + O[N+](=O)[O-] (nitric acid) ⇌ O=[N+]([O-])c1cccc(NCS)c1 + O (water) | -30.9 |